## Conformers of CSC/C(=N\O)N(C)C (computed, gas phase, atoms numbered as in the SMILES, hydrogens last, ±0.1 kcal/mol)

conformer,shape,ΔE (kcal/mol)
1,C1-S2-C3-C4 64°; S2-C3-C4-N5 -96°; C4-N5-O6-H15 -175°; C3-C4-N7-C8 -39°,0.00
2,C1-S2-C3-C4 -56°; S2-C3-C4-N5 113°; C4-N5-O6-H15 177°; C3-C4-N7-C8 -176°,0.21
3,C1-S2-C3-C4 -173°; S2-C3-C4-N5 88°; C4-N5-O6-H15 180°; C3-C4-N7-C8 46°,1.77